# Calculated proton affinities (gas phase, 298.15 K, machine-learned potential, ±0.5 kcal/mol)

## dimethylphosphinocyclobutane (CP(C)C1CCC1)

ion formed: atom; proton affinity (kcal/mol)
- C[PH+](C)C1CCC1: P; 232.3

## CP(C)C1CCC1C(F)F

- C[PH+](C)C1CCC1C(F)F: P; 230.7

## CP(C)C1CCC1CCl

- C[PH+](C)C1CCC1CCl: P; 233.1

## CS(=O)(=O)C1CCC1F

- CS(=O)(=[OH+])C1CCC1F: O; 194.7